# Bond dissociation enthalpies, calculated (isolated molecules, 298.15 K, ±0.02 eV)

## O=C(CCl)NCS

| bond | radicals formed | bond dissociation enthalpy (eV) |
| --- | --- | --- |
| C-C | O=[C]NCS + [CH2]Cl | 3.749 |
| C-Cl | [CH2]C(=O)NCS + [Cl] | 3.455 |
| C-N | O=[C]CCl + [NH]CS | 4.264 |
| C-N | [NH]C(=O)CCl + [CH2]S | 4.042 |
| C-S | [CH2]NC(=O)CCl + [SH] | 2.977 |
| C-H | O=C([CH]Cl)NCS + [H] | 4.032 |
| N-H | O=C(CCl)[N]CS + [H] | 4.781 |
| C-H | O=C(CCl)N[CH]S + [H] | 3.995 |
| S-H | O=C(CCl)NC[S] + [H] | 3.835 |

## O=C(CCl)NC[N+](=O)[O-]

| bond | radicals formed | bond dissociation enthalpy (eV) |
| --- | --- | --- |
| C-C | O=[C]NC[N+](=O)[O-] + [CH2]Cl | 3.786 |
| C-Cl | [CH2]C(=O)NC[N+](=O)[O-] + [Cl] | 3.430 |
| C-N | O=[C]CCl + [NH]C[N+](=O)[O-] | 4.207 |
| C-N | [NH]C(=O)CCl + [CH2][N+](=O)[O-] | 4.290 |
| C-H | O=C([CH]Cl)NC[N+](=O)[O-] + [H] | 4.020 |
| N-H | O=C(CCl)[N]C[N+](=O)[O-] + [H] | 4.895 |
| C-H | O=C(CCl)N[CH][N+](=O)[O-] + [H] | 3.865 |
| C-N | [CH2]NC(=O)CCl + O=[N+][O-] | 2.355 |

## O=C(CCl)NCc1ccccc1

| bond | radicals formed | bond dissociation enthalpy (eV) |
| --- | --- | --- |
| C-C | O=[C]NCc1ccccc1 + [CH2]Cl | 3.725 |
| C-Cl | [CH2]C(=O)NCc1ccccc1 + [Cl] | 3.485 |
| C-N | O=[C]CCl + [NH]Cc1ccccc1 | 4.307 |
| C-N | [NH]C(=O)CCl + [CH2]c1ccccc1 | 3.765 |
| C-C | [CH2]NC(=O)CCl + [c]1ccccc1 | 4.172 |
| C-H | O=C([CH]Cl)NCc1ccccc1 + [H] | 4.048 |
| N-H | O=C(CCl)[N]Cc1ccccc1 + [H] | 4.789 |
| C-H | O=C(CCl)N[CH]c1ccccc1 + [H] | 3.578 |
| C-H | O=C(CCl)NCc1[c]cccc1 + [H] | 4.878 |
| C-H | O=C(CCl)NCc1c[c]ccc1 + [H] | 4.884 |
| C-H | O=C(CCl)NCc1cc[c]cc1 + [H] | 4.894 |

## O=C(CF)NCBr

| bond | radicals formed | bond dissociation enthalpy (eV) |
| --- | --- | --- |
| C-C | O=[C]NCBr + [CH2]F | 3.908 |
| C-F | [CH2]C(=O)NCBr + [F] | 4.672 |
| C-N | O=[C]CF + [NH]CBr | 4.311 |
| C-N | [NH]C(=O)CF + [CH2]Br | 4.316 |
| C-Br | [CH2]NC(=O)CF + [Br] | 2.769 |
| C-H | O=C([CH]F)NCBr + [H] | 4.121 |
| N-H | O=C(CF)[N]CBr + [H] | 4.959 |
| C-H | O=C(CF)N[CH]Br + [H] | 4.161 |

## O=C(CF)NCCO

| bond | radicals formed | bond dissociation enthalpy (eV) |
| --- | --- | --- |
| C-C | O=[C]NCCO + [CH2]F | 3.902 |
| C-F | [CH2]C(=O)NCCO + [F] | 4.708 |
| C-N | O=[C]CF + [NH]CCO | 4.352 |
| C-N | [NH]C(=O)CF + [CH2]CO | 4.437 |
| C-C | [CH2]NC(=O)CF + [CH2]O | 3.565 |
| C-O | [CH2]CNC(=O)CF + [OH] | 4.182 |
| C-H | O=C([CH]F)NCCO + [H] | 4.144 |
| N-H | O=C(CF)[N]CCO + [H] | 4.837 |
| C-H | O=C(CF)N[CH]CO + [H] | 4.078 |
| C-H | O=C(CF)NC[CH]O + [H] | 4.020 |
| O-H | [O]CCNC(=O)CF + [H] | 4.606 |

## O=C(CF)NCCc1ccccc1

| bond | radicals formed | bond dissociation enthalpy (eV) |
| --- | --- | --- |
| C-C | O=[C]NCCc1ccccc1 + [CH2]F | 3.871 |
| C-F | [CH2]C(=O)NCCc1ccccc1 + [F] | 4.701 |
| C-N | O=[C]CF + [NH]CCc1ccccc1 | 4.391 |
| C-N | [NH]C(=O)CF + [CH2]Cc1ccccc1 | 4.417 |
| C-C | [CH2]NC(=O)CF + [CH2]c1ccccc1 | 3.139 |
| C-C | [CH2]CNC(=O)CF + [c]1ccccc1 | 4.522 |
| C-H | O=C([CH]F)NCCc1ccccc1 + [H] | 4.135 |
| N-H | O=C(CF)[N]CCc1ccccc1 + [H] | 4.868 |
| C-H | O=C(CF)N[CH]Cc1ccccc1 + [H] | 4.057 |
| C-H | O=C(CF)NC[CH]c1ccccc1 + [H] | 3.865 |
| C-H | O=C(CF)NCCc1[c]cccc1 + [H] | 4.874 |
| C-H | O=C(CF)NCCc1c[c]ccc1 + [H] | 4.881 |
| C-H | O=C(CF)NCCc1cc[c]cc1 + [H] | 4.899 |